Bond dissociation enthalpies (computed, gas phase, 298.15 K, from a machine-learned potential, ±2 kJ/mol)

**COCNc1cccc(C2CC2)c1**

bond	radicals formed	bond dissociation enthalpy (kJ/mol)
C-N	[CH2]OC + [NH]c1cccc(C2CC2)c1	306
C-O	methoxy radical, C[O] + [CH2]Nc1cccc(C2CC2)c1	334
C-O	methyl radical, [CH3] + [O]CNc1cccc(C2CC2)c1	350
N-H	COC[N]c1cccc(C2CC2)c1 + hydrogen atom, [H]	373
C-H	CO[CH]Nc1cccc(C2CC2)c1 + hydrogen atom, [H]	387
C-H	[CH2]OCNc1cccc(C2CC2)c1 + hydrogen atom, [H]	402
C-H	COCNc1cccc([C]2CC2)c1 + hydrogen atom, [H]	405
C-N	COC[NH] + [c]1cccc(C2CC2)c1	421
C-H	COCNc1cccc(C2[CH]C2)c1 + hydrogen atom, [H]	452
C-C	COCNc1c[c]ccc1 + [CH]1CC1	466
C-H	COCNc1c[c]cc(C2CC2)c1 + hydrogen atom, [H]	469
C-H	COCNc1[c]ccc(C2CC2)c1 + hydrogen atom, [H]	473
C-H	COCNc1cc[c]c(C2CC2)c1 + hydrogen atom, [H]	473
C-H	COCNc1[c]c(C2CC2)ccc1 + hydrogen atom, [H]	474

**COCNc1cccc(C=O)c1**

bond	radicals formed	bond dissociation enthalpy (kJ/mol)
C-N	[CH2]OC + [NH]c1cccc(C=O)c1	316
C-O	methoxy radical, C[O] + [CH2]Nc1cccc(C=O)c1	339
C-O	methyl radical, [CH3] + [O]CNc1cccc(C=O)c1	355
C-H	COCNc1cccc([C]=O)c1 + hydrogen atom, [H]	381
N-H	COC[N]c1cccc(C=O)c1 + hydrogen atom, [H]	383
C-H	CO[CH]Nc1cccc(C=O)c1 + hydrogen atom, [H]	392
C-H	[CH2]OCNc1cccc(C=O)c1 + hydrogen atom, [H]	406
C-C	COCNc1c[c]ccc1 + formyl radical, [CH]=O	417
C-N	COC[NH] + O=Cc1c[c]ccc1	429
C-H	COCNc1c[c]cc(C=O)c1 + hydrogen atom, [H]	472
C-H	COCNc1[c]ccc(C=O)c1 + hydrogen atom, [H]	474
C-H	COCNc1cc[c]c(C=O)c1 + hydrogen atom, [H]	478
C-H	COCNc1[c]c(C=O)ccc1 + hydrogen atom, [H]	479

**COCNc1cccc(CN)c1**

bond	radicals formed	bond dissociation enthalpy (kJ/mol)
C-N	[CH2]c1cccc(NCOC)c1 + amino radical, [NH2]	307
C-N	[CH2]OC + [NH]c1cccc(CN)c1	309
C-H	COCNc1cccc([CH]N)c1 + hydrogen atom, [H]	338
C-O	methoxy radical, C[O] + [CH2]Nc1cccc(CN)c1	338
C-O	methyl radical, [CH3] + NCc1cccc(NC[O])c1	354
N-H	COC[N]c1cccc(CN)c1 + hydrogen atom, [H]	376
C-H	CO[CH]Nc1cccc(CN)c1 + hydrogen atom, [H]	391
C-C	COCNc1c[c]ccc1 + [CH2]N	398
C-H	[CH2]OCNc1cccc(CN)c1 + hydrogen atom, [H]	404
N-H	COCNc1cccc(C[NH])c1 + hydrogen atom, [H]	420
C-N	COC[NH] + NCc1c[c]ccc1	426
C-H	COCNc1c[c]cc(CN)c1 + hydrogen atom, [H]	470
C-H	COCNc1[c]c(CN)ccc1 + hydrogen atom, [H]	473
C-H	COCNc1[c]ccc(CN)c1 + hydrogen atom, [H]	474
C-H	COCNc1cc[c]c(CN)c1 + hydrogen atom, [H]	475

**COCNc1cccc(N(C)C)c1**

bond	radicals formed	bond dissociation enthalpy (kJ/mol)
C-N	C[N]c1cccc(NCOC)c1 + methyl radical, [CH3]	291
C-N	[CH2]OC + CN(C)c1cccc([NH])c1	310
C-O	methoxy radical, C[O] + [CH2]Nc1cccc(N(C)C)c1	339
C-O	methyl radical, [CH3] + CN(C)c1cccc(NC[O])c1	354
C-H	[CH2]N(C)c1cccc(NCOC)c1 + hydrogen atom, [H]	377
N-H	COC[N]c1cccc(N(C)C)c1 + hydrogen atom, [H]	378
C-H	CO[CH]Nc1cccc(N(C)C)c1 + hydrogen atom, [H]	393
C-N	COCNc1c[c]ccc1 + C[N]C	396
C-H	[CH2]OCNc1cccc(N(C)C)c1 + hydrogen atom, [H]	404
C-N	COC[NH] + CN(C)c1c[c]ccc1	425
C-H	COCNc1c[c]cc(N(C)C)c1 + hydrogen atom, [H]	469
C-H	COCNc1cc[c]c(N(C)C)c1 + hydrogen atom, [H]	469
C-H	COCNc1[c]c(N(C)C)ccc1 + hydrogen atom, [H]	469
C-H	COCNc1[c]ccc(N(C)C)c1 + hydrogen atom, [H]	478

**COCNc1cccc(N)c1**

bond	radicals formed	bond dissociation enthalpy (kJ/mol)
C-N	[CH2]OC + [NH]c1cccc(N)c1	310
C-O	methoxy radical, C[O] + [CH2]Nc1cccc(N)c1	339
C-O	methyl radical, [CH3] + Nc1cccc(NC[O])c1	355
N-H	COC[N]c1cccc(N)c1 + hydrogen atom, [H]	377
N-H	COCNc1cccc([NH])c1 + hydrogen atom, [H]	380
C-H	CO[CH]Nc1cccc(N)c1 + hydrogen atom, [H]	393
C-H	[CH2]OCNc1cccc(N)c1 + hydrogen atom, [H]	405
C-N	COC[NH] + Nc1c[c]ccc1	426
C-N	COCNc1c[c]ccc1 + amino radical, [NH2]	436
C-H	COCNc1c[c]cc(N)c1 + hydrogen atom, [H]	470
C-H	COCNc1[c]c(N)ccc1 + hydrogen atom, [H]	477
C-H	COCNc1[c]ccc(N)c1 + hydrogen atom, [H]	477
C-H	COCNc1cc[c]c(N)c1 + hydrogen atom, [H]	478

**COCNc1cccc(NC(C)=O)c1**

bond	radicals formed	bond dissociation enthalpy (kJ/mol)
C-N	[CH2]OC + CC(=O)Nc1cccc([NH])c1	311
C-O	methoxy radical, C[O] + [CH2]Nc1cccc(NC(C)=O)c1	336
C-N	COCNc1cccc([NH])c1 + acetyl radical, C[C]=O	347
C-O	methyl radical, [CH3] + CC(=O)Nc1cccc(NC[O])c1	352
C-C	COCNc1cccc(N[C]=O)c1 + methyl radical, [CH3]	367
N-H	COC[N]c1cccc(NC(C)=O)c1 + hydrogen atom, [H]	377
C-H	CO[CH]Nc1cccc(NC(C)=O)c1 + hydrogen atom, [H]	395
N-H	COCNc1cccc([N]C(C)=O)c1 + hydrogen atom, [H]	401
C-H	[CH2]OCNc1cccc(NC(C)=O)c1 + hydrogen atom, [H]	402
C-H	[CH2]C(=O)Nc1cccc(NCOC)c1 + hydrogen atom, [H]	414
C-N	COC[NH] + CC(=O)Nc1c[c]ccc1	427
C-N	COCNc1c[c]ccc1 + CC([NH])=O	459
C-H	COCNc1[c]c(NC(C)=O)ccc1 + hydrogen atom, [H]	470
C-H	COCNc1c[c]cc(NC(C)=O)c1 + hydrogen atom, [H]	471
C-H	COCNc1cc[c]c(NC(C)=O)c1 + hydrogen atom, [H]	474
C-H	COCNc1[c]ccc(NC(C)=O)c1 + hydrogen atom, [H]	476

**COCNc1cccc(OC)c1**

bond	radicals formed	bond dissociation enthalpy (kJ/mol)
C-O	COCNc1cccc([O])c1 + methyl radical, [CH3]	270
C-N	[CH2]OC + COc1cccc([NH])c1	308
C-O	methoxy radical, C[O] + [CH2]Nc1cccc(OC)c1	339
C-O	methyl radical, [CH3] + COc1cccc(NC[O])c1	354
N-H	COC[N]c1cccc(OC)c1 + hydrogen atom, [H]	377
C-H	CO[CH]Nc1cccc(OC)c1 + hydrogen atom, [H]	391
C-H	[CH2]OCNc1cccc(OC)c1 + hydrogen atom, [H]	405
C-H	[CH2]Oc1cccc(NCOC)c1 + hydrogen atom, [H]	408
C-N	COC[NH] + COc1c[c]ccc1	426
C-O	COCNc1c[c]ccc1 + methoxy radical, C[O]	426
C-H	COCNc1c[c]cc(OC)c1 + hydrogen atom, [H]	470
C-H	COCNc1[c]c(OC)ccc1 + hydrogen atom, [H]	473
C-H	COCNc1cc[c]c(OC)c1 + hydrogen atom, [H]	476
C-H	COCNc1[c]ccc(OC)c1 + hydrogen atom, [H]	477

**COCNc1cccc(S(C)(=O)=O)c1**

bond	radicals formed	bond dissociation enthalpy (kJ/mol)
C-S	COCNc1cccc([S](=O)=O)c1 + methyl radical, [CH3]	300
C-N	[CH2]OC + CS(=O)(=O)c1cccc([NH])c1	319
C-O	methoxy radical, C[O] + [CH2]Nc1cccc(S(C)(=O)=O)c1	340
C-S	COCNc1c[c]ccc1 + C[S](=O)=O	350
C-O	methyl radical, [CH3] + CS(=O)(=O)c1cccc(NC[O])c1	355
N-H	COC[N]c1cccc(S(C)(=O)=O)c1 + hydrogen atom, [H]	385
C-H	CO[CH]Nc1cccc(S(C)(=O)=O)c1 + hydrogen atom, [H]	392
C-H	[CH2]OCNc1cccc(S(C)(=O)=O)c1 + hydrogen atom, [H]	406
C-N	COC[NH] + CS(=O)(=O)c1c[c]ccc1	432
C-H	[CH2]S(=O)(=O)c1cccc(NCOC)c1 + hydrogen atom, [H]	436
C-H	COCNc1c[c]cc(S(C)(=O)=O)c1 + hydrogen atom, [H]	472
C-H	COCNc1[c]ccc(S(C)(=O)=O)c1 + hydrogen atom, [H]	475
C-H	COCNc1[c]c(S(C)(=O)=O)ccc1 + hydrogen atom, [H]	480
C-H	COCNc1cc[c]c(S(C)(=O)=O)c1 + hydrogen atom, [H]	482